## Computed conformers (gas phase, atoms numbered as in the SMILES, hydrogens last, machine-learned potential, ±0.004 eV)

### CC(C)(C)[C@@H](C=O)/C=C/F

conformer  shape                                                   ΔE (eV)
1          C1-C2-C5-C6 169°; C2-C5-C6-O7 96°; C2-C5-C8-C9 107°     0.000
2          C1-C2-C5-C6 173°; C2-C5-C6-O7 95°; C2-C5-C8-C9 -100°    0.049
3          C1-C2-C5-C6 -69°; C2-C5-C6-O7 -120°; C2-C5-C8-C9 -147°  0.057
4          C1-C2-C5-C6 -56°; C2-C5-C6-O7 -93°; C2-C5-C8-C9 -86°    0.087
5          C1-C2-C5-C6 172°; C2-C5-C6-O7 117°; C2-C5-C8-C9 -2°     0.225

### CC(C)(C)[C@@H](C=O)/C=C\F

conformer  shape                                                  ΔE (eV)
1          C1-C2-C5-C6 171°; C2-C5-C6-O7 98°; C2-C5-C8-C9 99°     0.000
2          C1-C2-C5-C6 174°; C2-C5-C6-O7 -103°; C2-C5-C8-C9 107°  0.036
3          C1-C2-C5-C6 -65°; C2-C5-C6-O7 -108°; C2-C5-C8-C9 -86°  0.105
4          C1-C2-C5-C6 -67°; C2-C5-C6-O7 -129°; C2-C5-C8-C9 -93°  0.106
5          C1-C2-C5-C6 60°; C2-C5-C6-O7 125°; C2-C5-C8-C9 -12°    0.286

### CC(C)(C)[C@@H](C=O)/C=C/Oc1ccccc1

conformer  shape                                                                                           ΔE (eV)
1          C1-C2-C5-C6 -60°; C2-C5-C6-O7 -101°; C2-C5-C8-C9 122°; C8-C9-O10-C11 149°; C9-O10-C11-C12 -26°  0.000
2          C1-C2-C5-C6 63°; C2-C5-C6-O7 -102°; C2-C5-C8-C9 124°; C8-C9-O10-C11 1°; C9-O10-C11-C12 89°      0.011
3          C1-C2-C5-C6 -71°; C2-C5-C6-O7 94°; C2-C5-C8-C9 106°; C8-C9-O10-C11 144°; C9-O10-C11-C12 -24°    0.017
4          C1-C2-C5-C6 50°; C2-C5-C6-O7 94°; C2-C5-C8-C9 106°; C8-C9-O10-C11 -149°; C9-O10-C11-C12 29°     0.018
5          C1-C2-C5-C6 50°; C2-C5-C6-O7 97°; C2-C5-C8-C9 110°; C8-C9-O10-C11 1°; C9-O10-C11-C12 97°        0.028

### CC(C)(C)[C@@H](C=O)/C=C\Oc1ccccc1

conformer  shape                                                                                         ΔE (eV)
1          C1-C2-C5-C6 170°; C2-C5-C6-O7 97°; C2-C5-C8-C9 98°; C8-C9-O10-C11 -149°; C9-O10-C11-C12 26°   0.000
2          C1-C2-C5-C6 -67°; C2-C5-C6-O7 14°; C2-C5-C8-C9 112°; C8-C9-O10-C11 -147°; C9-O10-C11-C12 29°  0.025
3          C1-C2-C5-C6 55°; C2-C5-C6-O7 16°; C2-C5-C8-C9 112°; C8-C9-O10-C11 154°; C9-O10-C11-C12 -31°   0.032
4          C1-C2-C5-C6 -61°; C2-C5-C6-O7 -8°; C2-C5-C8-C9 -93°; C8-C9-O10-C11 145°; C9-O10-C11-C12 161°  0.049

### CC(C)(C)[C@@H](C=O)/C=C/c1ccc(N)cc1

conformer  shape                                                                                              ΔE (eV)
1          C1-C2-C5-C6 -65°; C2-C5-C6-O7 -106°; C2-C5-C8-C9 117°; C8-C9-C10-C11 -176°; C12-C13-N14-H32 -26°   0.000
2          C1-C2-C5-C6 -176°; C2-C5-C6-O7 -99°; C2-C5-C8-C9 123°; C8-C9-C10-C11 -169°; C12-C13-N14-H32 -157°  0.002
3          C1-C2-C5-C6 55°; C2-C5-C6-O7 18°; C2-C5-C8-C9 121°; C8-C9-C10-C11 170°; C12-C13-N14-H32 -157°      0.002
4          C1-C2-C5-C6 50°; C2-C5-C6-O7 91°; C2-C5-C8-C9 105°; C8-C9-C10-C11 -175°; C12-C13-N14-H32 -156°     0.004
5          C1-C2-C5-C6 173°; C2-C5-C6-O7 -114°; C2-C5-C8-C9 -173°; C8-C9-C10-C11 170°; C12-C13-N14-H32 -157°  0.061

### CC(C)(C)[C@@H](C=O)/C=C\c1ccc(N)cc1

conformer  shape                                                                                           ΔE (eV)
1          C1-C2-C5-C6 -63°; C2-C5-C6-O7 -117°; C2-C5-C8-C9 132°; C8-C9-C10-C11 37°; C12-C13-N14-H32 25°   0.000
2          C1-C2-C5-C6 60°; C2-C5-C6-O7 -115°; C2-C5-C8-C9 133°; C8-C9-C10-C11 -145°; C12-C13-N14-H32 28°  0.002
3          C1-C2-C5-C6 174°; C2-C5-C6-O7 14°; C2-C5-C8-C9 133°; C8-C9-C10-C11 -51°; C12-C13-N14-H32 27°    0.068